# Reaction enthalpies from bond strengths (calculated, gas phase, 298.15 K, bond dissociation enthalpies in kJ/mol, from a machine-learned potential, ±2 kJ/mol)

CC(=O)NCC=CC#N + S → CS + N#CC=CCNC=O
Broken: C-C in CC(=O)NCC=CC#N 373.7, S-H in S 380.5
Formed: C-S in CS 311.1, C-H in N#CC=CCNC=O 397.0
ΔH = 754.2 - 708.1 = 46.1 kJ/mol

CC(=O)NCC=CC=O + F → O=CC=CF + CNC(C)=O
Broken: C-C in CC(=O)NCC=CC=O 400.2, F-H in F 570.3
Formed: C-F in O=CC=CF 520.1, C-H in CNC(C)=O 391.9
ΔH = 970.5 - 912.0 = 58.5 kJ/mol